Bonds broken and formed, calculated (gas phase, 298.15 K, bond dissociation enthalpies in kcal/mol, machine-learned potential, ±0.4 kcal/mol)

C=CC(=O)COC + hydrogen ([H][H]) → COCC=O + ethylene (C=C): ΔH -0.6 kcal/mol
  broken: C-C in C=CC(=O)COC 94.6, H-H in hydrogen ([H][H]) 104.1
  formed: C-H in COCC=O 88.8, C-H in ethylene (C=C) 110.5